# Conformers, calculated (gas phase, atoms numbered as in the SMILES, hydrogens last, machine-learned potential, ±0.1 kcal/mol)

## CO[C@]1(C)CSCN1

{"conformer": "1", "shape": "C1-O2-C3-C4 -62°", "energy_above_the_lowest_kcal_per_mol": 0.00}
{"conformer": "2", "shape": "C1-O2-C3-C4 -53°", "energy_above_the_lowest_kcal_per_mol": 1.04}
{"conformer": "3", "shape": "C1-O2-C3-C4 -164°", "energy_above_the_lowest_kcal_per_mol": 1.91}
{"conformer": "4", "shape": "C1-O2-C3-C4 76°", "energy_above_the_lowest_kcal_per_mol": 2.73}
{"conformer": "5", "shape": "C1-O2-C3-C4 61°", "energy_above_the_lowest_kcal_per_mol": 2.96}

## CNc1c[nH]c(S(=O)(=O)N(c2ccno2)[C@H](C)O)n1

{"conformer": "1", "shape": "C1-N2-C3-C4 -19°; N5-C6-S7-O8 -4°; C6-S7-N10-C11 -88°; S7-N10-C11-C12 -103°; S7-N10-C16-C17 -152°", "energy_above_the_lowest_kcal_per_mol": 0.00}
{"conformer": "2", "shape": "C1-N2-C3-C4 16°; N5-C6-S7-O8 9°; C6-S7-N10-C11 -77°; S7-N10-C11-C12 91°; S7-N10-C16-C17 48°; hydrogen bond O18-H···N19 1.97 Å", "energy_above_the_lowest_kcal_per_mol": 0.54}
{"conformer": "3", "shape": "C1-N2-C3-C4 -163°; N5-C6-S7-O8 -6°; C6-S7-N10-C11 -90°; S7-N10-C11-C12 -106°; S7-N10-C16-C17 -151°", "energy_above_the_lowest_kcal_per_mol": 0.98}
{"conformer": "4", "shape": "C1-N2-C3-C4 -164°; N5-C6-S7-O8 -3°; C6-S7-N10-C11 -84°; S7-N10-C11-C12 -115°; S7-N10-C16-C17 -132°", "energy_above_the_lowest_kcal_per_mol": 1.18}
{"conformer": "5", "shape": "C1-N2-C3-C4 18°; N5-C6-S7-O8 7°; C6-S7-N10-C11 -67°; S7-N10-C11-C12 73°; S7-N10-C16-C17 -116°", "energy_above_the_lowest_kcal_per_mol": 1.52}

## O=[N+]([O-])[C@H](Cl)CCCF

{"conformer": "1", "shape": "O1-N2-C4-Cl5 -115°; N2-C4-C6-C7 -58°; C4-C6-C7-C8 -178°; C6-C7-C8-F9 62°", "energy_above_the_lowest_kcal_per_mol": 0.00}
{"conformer": "2", "shape": "O1-N2-C4-Cl5 -128°; N2-C4-C6-C7 -55°; C4-C6-C7-C8 -59°; C6-C7-C8-F9 -53°", "energy_above_the_lowest_kcal_per_mol": 0.03}
{"conformer": "3", "shape": "O1-N2-C4-Cl5 -133°; N2-C4-C6-C7 -174°; C4-C6-C7-C8 179°; C6-C7-C8-F9 -61°", "energy_above_the_lowest_kcal_per_mol": 0.52}
{"conformer": "4", "shape": "O1-N2-C4-Cl5 53°; N2-C4-C6-C7 -180°; C4-C6-C7-C8 56°; C6-C7-C8-F9 53°", "energy_above_the_lowest_kcal_per_mol": 0.78}
{"conformer": "5", "shape": "O1-N2-C4-Cl5 -113°; N2-C4-C6-C7 -60°; C4-C6-C7-C8 179°; C6-C7-C8-F9 179°", "energy_above_the_lowest_kcal_per_mol": 1.20}

## C=CO[C@H](S)C=C

{"conformer": "1", "shape": "C1-C2-O3-C4 2°; C2-O3-C4-S5 -75°; O3-C4-S5-H12 -80°; O3-C4-C6-C7 4°", "energy_above_the_lowest_kcal_per_mol": 0.00}
{"conformer": "2", "shape": "C1-C2-O3-C4 -170°; C2-O3-C4-S5 -68°; O3-C4-S5-H12 -71°; O3-C4-C6-C7 5°", "energy_above_the_lowest_kcal_per_mol": 0.79}
{"conformer": "3", "shape": "C1-C2-O3-C4 -8°; C2-O3-C4-S5 -153°; O3-C4-S5-H12 -77°; O3-C4-C6-C7 6°", "energy_above_the_lowest_kcal_per_mol": 1.14}
{"conformer": "4", "shape": "C1-C2-O3-C4 -171°; C2-O3-C4-S5 -67°; O3-C4-S5-H12 -66°; O3-C4-C6-C7 -125°", "energy_above_the_lowest_kcal_per_mol": 1.81}
{"conformer": "5", "shape": "C1-C2-O3-C4 -4°; C2-O3-C4-S5 -162°; O3-C4-S5-H12 58°; O3-C4-C6-C7 -137°", "energy_above_the_lowest_kcal_per_mol": 2.11}

## CSCCc1cccc(N)c1

{"conformer": "1", "shape": "C1-S2-C3-C4 89°; S2-C3-C4-C5 -64°; C3-C4-C5-C6 -76°; C8-C9-N10-H22 -27°", "energy_above_the_lowest_kcal_per_mol": 0.00}
{"conformer": "2", "shape": "C1-S2-C3-C4 88°; S2-C3-C4-C5 -64°; C3-C4-C5-C6 103°; C8-C9-N10-H22 27°", "energy_above_the_lowest_kcal_per_mol": 0.19}
{"conformer": "3", "shape": "C1-S2-C3-C4 -72°; S2-C3-C4-C5 -179°; C3-C4-C5-C6 -91°; C8-C9-N10-H22 -27°", "energy_above_the_lowest_kcal_per_mol": 0.45}
{"conformer": "4", "shape": "C1-S2-C3-C4 72°; S2-C3-C4-C5 179°; C3-C4-C5-C6 -88°; C8-C9-N10-H22 -156°", "energy_above_the_lowest_kcal_per_mol": 0.50}
{"conformer": "5", "shape": "C1-S2-C3-C4 180°; S2-C3-C4-C5 180°; C3-C4-C5-C6 -90°; C8-C9-N10-H22 -27°", "energy_above_the_lowest_kcal_per_mol": 0.69}

## FC(F)(F)c1ccc(/C=C/OCS)cc1

{"conformer": "1", "shape": "F1-C2-C5-C6 162°; C7-C8-C9-C10 -155°; C9-C10-O11-C12 3°; C10-O11-C12-S13 -76°; O11-C12-S13-H22 -74°", "energy_above_the_lowest_kcal_per_mol": 0.00}
{"conformer": "2", "shape": "F1-C2-C5-C6 -80°; C7-C8-C9-C10 -156°; C9-C10-O11-C12 5°; C10-O11-C12-S13 78°; O11-C12-S13-H22 -76°", "energy_above_the_lowest_kcal_per_mol": 0.33}
{"conformer": "3", "shape": "F1-C2-C5-C6 -85°; C7-C8-C9-C10 -157°; C9-C10-O11-C12 -166°; C10-O11-C12-S13 -67°; O11-C12-S13-H22 -67°", "energy_above_the_lowest_kcal_per_mol": 0.44}
{"conformer": "4", "shape": "F1-C2-C5-C6 -156°; C7-C8-C9-C10 156°; C9-C10-O11-C12 -2°; C10-O11-C12-S13 -177°; O11-C12-S13-H22 -75°", "energy_above_the_lowest_kcal_per_mol": 1.01}
{"conformer": "5", "shape": "F1-C2-C5-C6 149°; C7-C8-C9-C10 -22°; C9-C10-O11-C12 154°; C10-O11-C12-S13 -76°; O11-C12-S13-H22 78°", "energy_above_the_lowest_kcal_per_mol": 1.13}